Electron affinities of radicals (computed, isolated molecules, 298.15 K, ±2 kJ/mol)

| radical | anion | electron affinity (kJ/mol) |
| --- | --- | --- |
| [NH]Nc1ccccc1S | [NH-]Nc1ccccc1S | 76 |
| N[N]c1ccccc1S | N[N-]c1ccccc1S | 144 |
| C=C[C](OC(=O)Cc1ccc(N)cc1)C(N)=O | C=C[C-](OC(=O)Cc1ccc(N)cc1)C(N)=O | 161 |
| [CH2]C(=O)CCOC | [CH2-]C(=O)CCOC | 186 |
| CN(C=CCc1ccccc1)C[CH]C#N | CN(C=CCc1ccccc1)C[CH-]C#N | 189 |
| [CH2]C(=O)OC(C=C)c1ccccc1 | C=CC(OC([CH2-])=O)c1ccccc1 | 190 |
| COC[CH]C(C)=O | COC[CH-]C(C)=O | 195 |
| [CH2]S(=O)c1ccc(B(O)O)cc1 | [CH2-]S(=O)c1ccc(B(O)O)cc1 | 203 |
| O=C[C]1CCC=CC1c1ccc(C(F)(F)F)cc1 | O=C[C-]1CCC=CC1c1ccc(C(F)(F)F)cc1 | 209 |
| C=CC(OC(=O)[CH]c1ccc(N)cc1)C(N)=O | C=CC(OC(=O)[CH-]c1ccc(N)cc1)C(N)=O | 215 |
| C=CC(OC(=O)Cc1ccc([NH])cc1)C(N)=O | C=CC(OC(=O)Cc1ccc([NH-])cc1)C(N)=O | 217 |
| NNc1ccccc1[S] | NNc1ccccc1[S-] | 227 |
| [CH2]S(=O)(=O)c1cc(C#N)cc(C=O)c1 | [CH2-]S(=O)(=O)c1cc(C#N)cc(C=O)c1 | 297 |
| C=CC(OC(=O)Cc1ccc(N)cc1)C([NH])=O | C=CC(OC(=O)Cc1ccc(N)cc1)C([NH-])=O | 321 |
| CS(=O)c1ccc(B([O])O)cc1 | CS(=O)c1ccc(B([O-])O)cc1 | 348 |